Calculated conformers of C=Cc1cccc(C[SiH3])c1 (isolated molecules, atoms numbered as in the SMILES, hydrogens last, ±0.1 kcal/mol)

| conformer | shape | ΔE (kcal/mol) |
| --- | --- | --- |
| 1 | C1-C2-C3-C4 -3°; C6-C7-C8-Si9 -91° | 0.00 |
| 2 | C1-C2-C3-C4 171°; C6-C7-C8-Si9 -92° | 0.00 |